## Interaction energies (calculated, isolated molecules, molecules kept rigid in the shapes that they have in contact, zero with the same shapes far apart, ±0.4 kJ/mol)

### O[C@@H](S)CCl and C=C, Cl···C

{"distance_angstrom": 3.42, "interaction_energy_kj_per_mol": -9.6}
{"distance_angstrom": 3.62, "interaction_energy_kj_per_mol": -14.0}
{"distance_angstrom": 3.82, "interaction_energy_kj_per_mol": -15.1}
{"distance_angstrom": 4.02, "interaction_energy_kj_per_mol": -14.4}
{"distance_angstrom": 4.22, "interaction_energy_kj_per_mol": -12.9}
{"distance_angstrom": 4.52, "interaction_energy_kj_per_mol": -10.1}
{"distance_angstrom": 4.82, "interaction_energy_kj_per_mol": -7.6}
{"distance_angstrom": 5.32, "interaction_energy_kj_per_mol": -4.4}
{"distance_angstrom": 5.82, "interaction_energy_kj_per_mol": -2.6}
{"distance_angstrom": 6.82, "interaction_energy_kj_per_mol": -0.9}
{"distance_angstrom": 7.82, "interaction_energy_kj_per_mol": -0.3}
{"distance_angstrom": 9.82, "interaction_energy_kj_per_mol": 0.0}

### C=C(C)CO and CCl, H···Cl

{"distance_angstrom": 2.19, "interaction_energy_kj_per_mol": -7.4}
{"distance_angstrom": 2.39, "interaction_energy_kj_per_mol": -15.8}
{"distance_angstrom": 2.59, "interaction_energy_kj_per_mol": -17.7}
{"distance_angstrom": 2.79, "interaction_energy_kj_per_mol": -16.6}
{"distance_angstrom": 2.99, "interaction_energy_kj_per_mol": -14.5}
{"distance_angstrom": 3.29, "interaction_energy_kj_per_mol": -11.1}
{"distance_angstrom": 3.59, "interaction_energy_kj_per_mol": -8.2}
{"distance_angstrom": 4.09, "interaction_energy_kj_per_mol": -4.9}
{"distance_angstrom": 4.59, "interaction_energy_kj_per_mol": -3.0}
{"distance_angstrom": 5.59, "interaction_energy_kj_per_mol": -1.3}
{"distance_angstrom": 6.59, "interaction_energy_kj_per_mol": -0.6}
{"distance_angstrom": 8.59, "interaction_energy_kj_per_mol": -0.2}

### CC(=O)O and O=C=O, O···C

{"distance_angstrom": 2.40, "interaction_energy_kj_per_mol": -5.5}
{"distance_angstrom": 2.60, "interaction_energy_kj_per_mol": -17.6}
{"distance_angstrom": 2.80, "interaction_energy_kj_per_mol": -20.3}
{"distance_angstrom": 3.00, "interaction_energy_kj_per_mol": -18.9}
{"distance_angstrom": 3.20, "interaction_energy_kj_per_mol": -16.0}
{"distance_angstrom": 3.50, "interaction_energy_kj_per_mol": -11.5}
{"distance_angstrom": 3.80, "interaction_energy_kj_per_mol": -8.0}
{"distance_angstrom": 4.30, "interaction_energy_kj_per_mol": -4.2}
{"distance_angstrom": 4.80, "interaction_energy_kj_per_mol": -2.3}
{"distance_angstrom": 5.80, "interaction_energy_kj_per_mol": -0.7}
{"distance_angstrom": 6.80, "interaction_energy_kj_per_mol": -0.3}
{"distance_angstrom": 8.80, "interaction_energy_kj_per_mol": -0.1}

### NCC#CS and CBr, C···Br

{"distance_angstrom": 3.37, "interaction_energy_kj_per_mol": -7.8}
{"distance_angstrom": 3.57, "interaction_energy_kj_per_mol": -15.0}
{"distance_angstrom": 3.77, "interaction_energy_kj_per_mol": -16.6}
{"distance_angstrom": 3.97, "interaction_energy_kj_per_mol": -15.6}
{"distance_angstrom": 4.17, "interaction_energy_kj_per_mol": -13.7}
{"distance_angstrom": 4.47, "interaction_energy_kj_per_mol": -10.6}
{"distance_angstrom": 4.77, "interaction_energy_kj_per_mol": -7.9}
{"distance_angstrom": 5.27, "interaction_energy_kj_per_mol": -4.7}
{"distance_angstrom": 5.77, "interaction_energy_kj_per_mol": -2.9}
{"distance_angstrom": 6.77, "interaction_energy_kj_per_mol": -1.3}
{"distance_angstrom": 7.77, "interaction_energy_kj_per_mol": -0.6}
{"distance_angstrom": 9.77, "interaction_energy_kj_per_mol": -0.2}

### C and CNC(C)=O, C···C

{"distance_angstrom": 3.08, "interaction_energy_kj_per_mol": -2.3}
{"distance_angstrom": 3.28, "interaction_energy_kj_per_mol": -6.5}
{"distance_angstrom": 3.48, "interaction_energy_kj_per_mol": -7.4}
{"distance_angstrom": 3.68, "interaction_energy_kj_per_mol": -6.9}
{"distance_angstrom": 3.88, "interaction_energy_kj_per_mol": -5.9}
{"distance_angstrom": 4.18, "interaction_energy_kj_per_mol": -4.4}
{"distance_angstrom": 4.48, "interaction_energy_kj_per_mol": -3.1}
{"distance_angstrom": 4.98, "interaction_energy_kj_per_mol": -1.7}
{"distance_angstrom": 5.48, "interaction_energy_kj_per_mol": -1.0}
{"distance_angstrom": 6.48, "interaction_energy_kj_per_mol": -0.4}
{"distance_angstrom": 7.48, "interaction_energy_kj_per_mol": -0.2}
{"distance_angstrom": 9.48, "interaction_energy_kj_per_mol": 0.0}

### C[C@@H]([SiH3])CN and S, N···S

{"distance_angstrom": 3.09, "interaction_energy_kj_per_mol": -9.7}
{"distance_angstrom": 3.29, "interaction_energy_kj_per_mol": -17.5}
{"distance_angstrom": 3.49, "interaction_energy_kj_per_mol": -19.3}
{"distance_angstrom": 3.69, "interaction_energy_kj_per_mol": -18.3}
{"distance_angstrom": 3.89, "interaction_energy_kj_per_mol": -16.1}
{"distance_angstrom": 4.19, "interaction_energy_kj_per_mol": -12.5}
{"distance_angstrom": 4.49, "interaction_energy_kj_per_mol": -9.4}
{"distance_angstrom": 4.99, "interaction_energy_kj_per_mol": -5.7}
{"distance_angstrom": 5.49, "interaction_energy_kj_per_mol": -3.5}
{"distance_angstrom": 6.49, "interaction_energy_kj_per_mol": -1.4}
{"distance_angstrom": 7.49, "interaction_energy_kj_per_mol": -0.6}
{"distance_angstrom": 9.49, "interaction_energy_kj_per_mol": -0.2}